**Enthalpies of isomers (computed, isolated molecules, 298.15 K)**

C17H24N4O (±0.3 kcal/mol):

{"isomer": "C#C[C@]1(NCc2ccc3c(n2)CCCC3)CCC[C@H](NO)N1", "enthalpy_above_the_lowest_of_these_kcal_per_mol": 0.0}
{"isomer": "C#C[C@]1(NCc2ccc3c(n2)CCCC3)CCC[C@@H](NO)N1", "enthalpy_above_the_lowest_of_these_kcal_per_mol": 1.9}

C3H4O2 (±0.2 kcal/mol):

{"isomer": "C=CC(=O)O", "enthalpy_above_the_lowest_of_these_kcal_per_mol": 0.0}
{"isomer": "O=C/C=C\\O", "enthalpy_above_the_lowest_of_these_kcal_per_mol": 11.2}
{"isomer": "O=CCC=O", "enthalpy_above_the_lowest_of_these_kcal_per_mol": 16.6}
{"isomer": "O=C=CCO", "enthalpy_above_the_lowest_of_these_kcal_per_mol": 25.5}
{"isomer": "OC=C=CO", "enthalpy_above_the_lowest_of_these_kcal_per_mol": 45.4}
{"isomer": "COC=C=O", "enthalpy_above_the_lowest_of_these_kcal_per_mol": 46.0}

C5H9ClS (±0.17 kcal/mol):

{"isomer": "S[C@H]1CC[C@H](Cl)C1", "enthalpy_above_the_lowest_of_these_kcal_per_mol": 0.0}
{"isomer": "S[C@H]1CC[C@@H](Cl)C1", "enthalpy_above_the_lowest_of_these_kcal_per_mol": 0.1}

C11H9F3N4O3 (±0.3 kcal/mol):

{"isomer": "O/N=C/c1nnc2ccc(C[C@H](O)OC(F)(F)F)cc2n1", "enthalpy_above_the_lowest_of_these_kcal_per_mol": 0.0}
{"isomer": "O/N=C\\c1nnc2ccc(C[C@H](O)OC(F)(F)F)cc2n1", "enthalpy_above_the_lowest_of_these_kcal_per_mol": 1.2}

C6H6F6O (±0.6 kcal/mol):

{"isomer": "O=CC[C@H](CC(F)(F)F)C(F)(F)F", "enthalpy_above_the_lowest_of_these_kcal_per_mol": 0.0}
{"isomer": "FC(F)(F)[C@H]1CO[C@H](C(F)(F)F)C1", "enthalpy_above_the_lowest_of_these_kcal_per_mol": 2.5}

C16H28N2O3S2 (±0.3 kcal/mol):

{"isomer": "CO[C@H]1[C@H]2C[C@@H](N(C)C)[C@@H]3C[C@H](S)N[C@H]3[C@@H](SC)[C@H]2[C@]1(O)C=O", "enthalpy_above_the_lowest_of_these_kcal_per_mol": 0.0}
{"isomer": "CO[C@H]1[C@H]2C[C@@H](N(C)C)[C@H]3C[C@H](S)N[C@H]3[C@@H](SC)[C@@H]2[C@]1(O)C=O", "enthalpy_above_the_lowest_of_these_kcal_per_mol": 4.2}
{"isomer": "CO[C@H]1[C@H]2C[C@H](N(C)C)[C@H]3C[C@@H](S)N[C@H]3[C@H](SC)[C@@H]2[C@@]1(O)C=O", "enthalpy_above_the_lowest_of_these_kcal_per_mol": 6.6}
{"isomer": "CO[C@H]1[C@H]2C[C@H](N(C)C)[C@@H]3C[C@H](S)N[C@@H]3[C@H](SC)[C@@H]2[C@]1(O)C=O", "enthalpy_above_the_lowest_of_these_kcal_per_mol": 7.1}